Geometry (calculated, isolated molecules, Å, at the energy minimum)

21
C6H12ClNO
H -0.47 0.00 -2.40
C -0.81 0.67 -1.61
H 0.12 2.25 -2.20
H -1.85 0.44 -1.38
H 1.10 0.94 2.41
H -1.18 -1.17 0.30
O -0.80 2.02 -2.03
H -1.48 1.30 0.89
Cl 1.74 0.79 -0.76
H -0.03 2.30 0.78
H -0.53 0.49 2.88
H 0.11 -2.19 -1.55
C 0.18 0.49 2.05
H 1.43 -1.03 1.53
C -0.10 -0.99 0.23
H 1.61 -1.96 -0.65
C 0.54 -2.11 -0.55
H 0.37 -3.06 -0.03
N 0.43 -0.89 1.58
C -0.39 1.27 0.85
C 0.01 0.43 -0.35
SMILES: C[C@H]1NCC[C@]1(Cl)CO

37
C12H18N6O
H 1.19 -2.25 0.90
C 2.26 0.97 2.82
H 1.82 0.70 -4.00
H -1.54 -0.81 -0.70
H -0.22 4.29 -2.87
H -1.94 0.79 1.67
C -0.12 1.16 -2.00
H 0.25 0.25 -4.62
N -2.26 0.18 0.93
C 0.75 0.18 1.45
C 2.04 -0.09 2.02
H -2.12 2.55 0.33
N -0.85 -2.62 1.35
N 0.26 1.32 1.91
H -0.94 -3.59 1.08
C -1.46 2.45 -0.53
H 1.29 -0.40 -1.81
H -2.48 -0.72 1.35
C 1.03 -0.04 -3.92
O 1.24 1.83 2.78
H 1.42 -1.01 -4.23
C -0.43 3.40 -2.29
C -1.20 -0.03 -0.03
C -0.62 -2.51 2.78
N -1.22 3.56 -1.23
H -0.68 -1.46 3.08
C -0.92 1.21 -0.85
C 0.50 -0.12 -2.50
H 0.36 -2.89 3.09
H 2.70 -0.92 1.83
H 3.08 1.25 3.45
C 0.19 -2.00 0.55
H 0.08 -2.37 -0.47
H -0.25 -0.91 -2.43
H -1.39 -3.06 3.32
N 0.07 -0.56 0.51
N 0.12 2.27 -2.72
SMILES: CCc1ncncc1[C@H](N)N(CNC)c1ccon1

18
C8H7NOS
H 1.29 1.06 -0.08
O -1.79 1.22 0.11
C 0.38 -1.63 0.74
H 1.32 -1.45 0.24
H -1.63 -3.52 2.63
H 0.80 -3.61 1.64
C 0.11 -2.80 1.49
H 0.66 0.27 -1.51
C -0.68 -0.76 0.71
C 0.17 2.38 -1.38
S -2.01 -1.36 1.61
C -0.78 0.54 0.04
C 1.34 2.82 -2.14
H -0.69 2.33 -2.05
N 2.28 3.15 -2.72
C -1.16 -2.77 2.02
C 0.43 1.01 -0.74
H -0.06 3.11 -0.61
SMILES: N#CCCC(=O)c1cccs1

13
C6H4ClNO
H 0.48 -3.01 -0.17
O -0.66 2.89 0.63
C -0.02 0.75 -0.18
C 0.34 -1.94 -0.17
N 0.72 -1.27 -1.25
H 0.15 2.68 -1.20
C -0.19 2.22 -0.26
H 0.85 0.59 -2.14
Cl -0.69 -2.28 2.30
C -0.42 0.05 0.95
C -0.23 -1.32 0.95
H -0.86 0.57 1.79
C 0.53 0.06 -1.25
SMILES: O=Cc1cncc(Cl)c1